# Computed conformers (gas phase, atoms numbered as in the SMILES, hydrogens last, from a machine-learned potential, ±0.4 kJ/mol)

## CNc1nccc2c1[C@H](CCO)C[C@H]1CC[C@@H]1O2

conformer	shape	energy above the lowest (kJ/mol)
1	C1-N2-C3-N4 11°; C8-C9-C10-C11 61°; C9-C10-C11-O12 57°; C10-C11-O12-H30 -79°	0.0
2	C1-N2-C3-N4 -8°; C8-C9-C10-C11 65°; C9-C10-C11-O12 60°; C10-C11-O12-H30 173°; hydrogen bond N2-H···O12 2.11 Å	3.0
3	C1-N2-C3-N4 112°; C8-C9-C10-C11 63°; C9-C10-C11-O12 56°; C10-C11-O12-H30 -76°	4.0
4	C1-N2-C3-N4 11°; C8-C9-C10-C11 176°; C9-C10-C11-O12 -54°; C10-C11-O12-H30 -62°	15.2

## CNc1nccc2c1[C@H](CCO)C[C@@H]1CC[C@H]1O2

conformer	shape	energy above the lowest (kJ/mol)
1	C1-N2-C3-N4 11°; C8-C9-C10-C11 58°; C9-C10-C11-O12 56°; C10-C11-O12-H30 -78°	0.0
2	C1-N2-C3-N4 -8°; C8-C9-C10-C11 145°; C9-C10-C11-O12 -66°; C10-C11-O12-H30 174°; hydrogen bond N2-H···O12 2.16 Å	12.1
3	C1-N2-C3-N4 -7°; C8-C9-C10-C11 97°; C9-C10-C11-O12 -51°; C10-C11-O12-H30 -57°; hydrogen bond N2-H···O12 2.22 Å	12.3
4	C1-N2-C3-N4 107°; C8-C9-C10-C11 97°; C9-C10-C11-O12 -60°; C10-C11-O12-H30 67°	16.1

## CNc1nccc2c1[C@H](CCO)C[C@@H]1CC[C@@H]1O2

conformer	shape	energy above the lowest (kJ/mol)
1	C1-N2-C3-N4 -12°; C8-C9-C10-C11 -84°; C9-C10-C11-O12 56°; C10-C11-O12-H30 -68°	0.0
2	C1-N2-C3-N4 13°; C8-C9-C10-C11 166°; C9-C10-C11-O12 -179°; C10-C11-O12-H30 54°	2.1
3	C1-N2-C3-N4 13°; C8-C9-C10-C11 -59°; C9-C10-C11-O12 -178°; C10-C11-O12-H30 -65°	2.3
4	C1-N2-C3-N4 13°; C8-C9-C10-C11 -55°; C9-C10-C11-O12 -177°; C10-C11-O12-H30 64°	4.1
5	C1-N2-C3-N4 -13°; C8-C9-C10-C11 61°; C9-C10-C11-O12 -78°; C10-C11-O12-H30 51°	8.1

## CNc1nccc2nc(COCNc3ccccc3Cl)cnc12

conformer	shape	energy above the lowest (kJ/mol)
1	C1-N2-C3-N4 5°; N8-C9-C10-O11 -129°; C9-C10-O11-C12 84°; C10-O11-C12-N13 -62°; O11-C12-N13-C14 -58°	0.0
2	C1-N2-C3-N4 -5°; N8-C9-C10-O11 123°; C9-C10-O11-C12 -74°; C10-O11-C12-N13 126°; O11-C12-N13-C14 -78°	11.0
3	C1-N2-C3-N4 -4°; N8-C9-C10-O11 -125°; C9-C10-O11-C12 77°; C10-O11-C12-N13 -168°; O11-C12-N13-C14 66°	17.8
4	C1-N2-C3-N4 1°; N8-C9-C10-O11 -175°; C9-C10-O11-C12 -178°; C10-O11-C12-N13 176°; O11-C12-N13-C14 -66°	19.6
5	C1-N2-C3-N4 3°; N8-C9-C10-O11 -98°; C9-C10-O11-C12 82°; C10-O11-C12-N13 77°; O11-C12-N13-C14 -100°	20.8